Bond dissociation enthalpy by substituent, computed (gas phase, 298.15 K, ±0.5 kcal/mol):

substituent,molecule,product,bond dissociation enthalpy (kcal/mol)
formyl,COc1ccc(C=O)cc1,COc1c[c]c(C=O)cc1 + [H],113.1
methoxymethyl,COCc1ccc(OC)cc1,COCc1[c]cc(OC)cc1 + [H],112.4
tert-butyl,COc1ccc(C(C)(C)C)cc1,COc1c[c]c(C(C)(C)C)cc1 + [H],110.9
dimethoxyphosphoryl,COc1ccc(P(=O)(OC)OC)cc1,COc1c[c]c(P(=O)(OC)OC)cc1 + [H],113.2
nitro,COc1ccc([N+](=O)[O-])cc1,COc1c[c]c([N+](=O)[O-])cc1 + [H],115.3
dimethylamino,COc1ccc(N(C)C)cc1,COc1c[c]c(N(C)C)cc1 + [H],111.0
hydroxy,COc1ccc(O)cc1,COc1c[c]c(O)cc1 + [H],113.1
methylsulfonyl,COc1ccc(S(C)(=O)=O)cc1,COc1c[c]c(S(C)(=O)=O)cc1 + [H],114.3
phenyl,COc1ccc(-c2ccccc2)cc1 ((4-methoxyphenyl)benzene),COc1c[c]c(-c2ccccc2)cc1 + [H],112.3
trifluoromethyl,COc1ccc(C(F)(F)F)cc1,COc1c[c]c(C(F)(F)F)cc1 + [H],113.9
ethynyl,C#Cc1ccc(OC)cc1 ((4-methoxyphenyl)acetylene),C#Cc1[c]cc(OC)cc1 + [H],113.7
acetoxy,COc1ccc(OC(C)=O)cc1,COc1c[c]c(OC(C)=O)cc1 + [H],113.5
acetyl,COc1ccc(C(C)=O)cc1,COc1c[c]c(C(C)=O)cc1 + [H],111.6
methoxy,COc1ccc(OC)cc1,COc1[c]cc(OC)cc1 + [H],112.5
ethyl,CCc1ccc(OC)cc1,CCc1[c]cc(OC)cc1 + [H],112.3
methylthio,COc1ccc(SC)cc1,COc1c[c]c(SC)cc1 + [H],112.0
amino,COc1ccc(N)cc1,COc1c[c]c(N)cc1 + [H],113.0
H,COc1ccccc1 (anisole),COc1c[c]ccc1 + [H],112.4
benzyl,COc1ccc(Cc2ccccc2)cc1,COc1c[c]c(Cc2ccccc2)cc1 + [H],112.4
acetamido,COc1ccc(NC(C)=O)cc1,COc1c[c]c(NC(C)=O)cc1 + [H],112.8

substituent,molecule,product,bond dissociation enthalpy (kcal/mol)
trifluoromethoxy,COC(CCC#N)(OC)OC(F)(F)F,[CH2]OC(CCC#N)(OC)OC(F)(F)F + [H],97.9
ethynyl,C#CC(CCC#N)(OC)OC,C#CC(CCC#N)(O[CH2])OC + [H],97.9
H,COC(CCC#N)OC,[CH2]OC(CCC#N)OC + [H],97.7
chloro,COC(Cl)(CCC#N)OC,[CH2]OC(Cl)(CCC#N)OC + [H],99.0
methylthio,COC(CCC#N)(OC)SC,[CH2]OC(CCC#N)(OC)SC + [H],96.9
4-methylphenyl,COC(CCC#N)(OC)c1ccc(C)cc1,[CH2]OC(CCC#N)(OC)c1ccc(C)cc1 + [H],97.5
dihydroxyboryl,COC(CCC#N)(OC)B(O)O,[CH2]OC(CCC#N)(OC)B(O)O + [H],97.0
methylsulfinyl,COC(CCC#N)(OC)S(C)=O,[CH2]OC(CCC#N)(OC)S(C)=O + [H],98.3
cyclopropyl,COC(CCC#N)(OC)C1CC1,[CH2]OC(CCC#N)(OC)C1CC1 + [H],96.3

substituent,molecule,product,bond dissociation enthalpy (kcal/mol)
acetoxy,CC(=O)OCC(=O)SCC(=O)O,CC(=O)O[CH]C(=O)SCC(=O)O + [H],91.2
H,CC(=O)SCC(=O)O,[CH2]C(=O)SCC(=O)O + [H],97.0
trifluoromethyl,O=C(O)CSC(=O)CC(F)(F)F,O=C(O)CSC(=O)[CH]C(F)(F)F + [H],98.9
4-fluorophenyl,O=C(O)CSC(=O)Cc1ccc(F)cc1,O=C(O)CSC(=O)[CH]c1ccc(F)cc1 + [H],83.1
methoxy,COCC(=O)SCC(=O)O,CO[CH]C(=O)SCC(=O)O + [H],86.5
cyanomethyl,N#CCCC(=O)SCC(=O)O,N#CC[CH]C(=O)SCC(=O)O + [H],94.3
tert-butyl,CC(C)(C)CC(=O)SCC(=O)O,CC(C)(C)[CH]C(=O)SCC(=O)O + [H],94.1
4-pyridyl,O=C(O)CSC(=O)Cc1ccncc1,O=C(O)CSC(=O)[CH]c1ccncc1 + [H],85.2